Acidities of COC(=O)CNC(=O)NCS(C)(=O)=O (calculated, gas phase, 298.15 K, ±0.6 kcal/mol):

| ion formed | atom | deprotonation enthalpy (kcal/mol) |
| --- | --- | --- |
| COC(=O)CNC(=O)[N-]CS(C)(=O)=O | N | 339.7 |
| COC(=O)C[N-]C(=O)NCS(C)(=O)=O | N | 340.4 |
| COC(=O)[CH-]NC(=O)NCS(C)(=O)=O | C | 344.2 |
| [CH2-]S(=O)(=O)CNC(=O)NCC(=O)OC | C | 355.0 |
| COC(=O)CNC(=O)N[CH-]S(C)(=O)=O | C | 358.4 |